# Conformers of N#Cc1c[nH]c2cc(C3CC3)ccc12, computed (gas phase, atoms numbered as in the SMILES, hydrogens last, machine-learned potential, ±0.1 kcal/mol)

conformer,shape,energy above the lowest (kcal/mol)
1,C7-C8-C9-C10 144°,0.00
2,C7-C8-C9-C10 -35°,0.27